# Conformers of NC[C@H]1C(=O)N[C@@H]1c1ccco1, computed (isolated molecules, atoms numbered as in the SMILES, hydrogens last, machine-learned potential, ±0.4 kJ/mol)

conformer: shape | energy above the lowest (kJ/mol)
1: H13-N1-C2-C3 -169°; N1-C2-C3-C4 -45°; N6-C7-C8-C9 126° | 0.00
2: H13-N1-C2-C3 -52°; N1-C2-C3-C4 68°; N6-C7-C8-C9 125° | 5.31
3: H13-N1-C2-C3 59°; N1-C2-C3-C4 -43°; N6-C7-C8-C9 125° | 6.74
4: H13-N1-C2-C3 -180°; N1-C2-C3-C4 -176°; N6-C7-C8-C9 -13° | 9.00